Conformers, computed (gas phase, atoms numbered as in the SMILES, hydrogens last, from a machine-learned potential, ±0.1 kcal/mol):

**N#CC[C@@H]1C[C@H]1/C=C/CCO**

conformer	shape	relative energy (kcal/mol)
1	C2-C3-C4-C5 36°; C5-C6-C7-C8 95°; C7-C8-C9-C10 107°; C8-C9-C10-O11 -64°; C9-C10-O11-H24 47°	0.00
2	C2-C3-C4-C5 154°; C5-C6-C7-C8 98°; C7-C8-C9-C10 -108°; C8-C9-C10-O11 64°; C9-C10-O11-H24 -54°	0.02
3	C2-C3-C4-C5 150°; C5-C6-C7-C8 -23°; C7-C8-C9-C10 -107°; C8-C9-C10-O11 64°; C9-C10-O11-H24 -46°	0.09
4	C2-C3-C4-C5 155°; C5-C6-C7-C8 101°; C7-C8-C9-C10 106°; C8-C9-C10-O11 -63°; C9-C10-O11-H24 48°	0.12
5	C2-C3-C4-C5 153°; C5-C6-C7-C8 98°; C7-C8-C9-C10 120°; C8-C9-C10-O11 59°; C9-C10-O11-H24 66°	1.36

**N#CC[C@@H]1C[C@H]1/C=C\CCO**

conformer	shape	relative energy (kcal/mol)
1	C2-C3-C4-C5 147°; C5-C6-C7-C8 128°; C7-C8-C9-C10 86°; C8-C9-C10-O11 177°; C9-C10-O11-H24 74°; hydrogen bond O11-H···N1 2.13 Å	0.00
2	C2-C3-C4-C5 151°; C5-C6-C7-C8 -149°; C7-C8-C9-C10 94°; C8-C9-C10-O11 -63°; C9-C10-O11-H24 56°	0.52
3	C2-C3-C4-C5 146°; C5-C6-C7-C8 -154°; C7-C8-C9-C10 -90°; C8-C9-C10-O11 -60°; C9-C10-O11-H24 73°	1.94
4	C2-C3-C4-C5 -84°; C5-C6-C7-C8 145°; C7-C8-C9-C10 102°; C8-C9-C10-O11 -62°; C9-C10-O11-H24 58°	2.46
5	C2-C3-C4-C5 152°; C5-C6-C7-C8 -60°; C7-C8-C9-C10 -104°; C8-C9-C10-O11 63°; C9-C10-O11-H24 -56°	2.60

**COC(CS)OC**

conformer	shape	relative energy (kcal/mol)
1	C1-O2-C3-C4 -61°; O2-C3-C4-S5 -166°; C3-C4-S5-H14 -61°; O2-C3-O6-C7 66°	0.00
2	C1-O2-C3-C4 -172°; O2-C3-C4-S5 68°; C3-C4-S5-H14 -59°; O2-C3-O6-C7 -153°	0.81
3	C1-O2-C3-C4 -172°; O2-C3-C4-S5 -176°; C3-C4-S5-H14 -165°; O2-C3-O6-C7 63°	1.16
4	C1-O2-C3-C4 171°; O2-C3-C4-S5 176°; C3-C4-S5-H14 58°; O2-C3-O6-C7 -66°	1.35
5	C1-O2-C3-C4 65°; O2-C3-C4-S5 52°; C3-C4-S5-H14 50°; O2-C3-O6-C7 62°	2.43

**C/N=C(/CCc1ccccc1)C1CCC1**

conformer	shape	relative energy (kcal/mol)
1	N2-C3-C4-C5 62°; C3-C4-C5-C6 64°; C4-C5-C6-C7 84°; N2-C3-C12-C13 -54°	0.00
2	N2-C3-C4-C5 55°; C3-C4-C5-C6 66°; C4-C5-C6-C7 86°; N2-C3-C12-C13 -123°	0.35
3	N2-C3-C4-C5 -7°; C3-C4-C5-C6 180°; C4-C5-C6-C7 86°; N2-C3-C12-C13 -171°	0.65
4	N2-C3-C4-C5 -109°; C3-C4-C5-C6 -178°; C4-C5-C6-C7 89°; N2-C3-C12-C13 -171°	1.03
5	N2-C3-C4-C5 114°; C3-C4-C5-C6 -56°; C4-C5-C6-C7 105°; N2-C3-C12-C13 62°	1.19

**O=CC(C=O)/C=C/S**

conformer	shape	relative energy (kcal/mol)
1	O1-C2-C3-C4 -9°; C2-C3-C4-O5 123°; C2-C3-C6-C7 103°; C6-C7-S8-H14 0°	0.00
2	O1-C2-C3-C4 11°; C2-C3-C4-O5 117°; C2-C3-C6-C7 -116°; C6-C7-S8-H14 -1°	0.26
3	O1-C2-C3-C4 13°; C2-C3-C4-O5 125°; C2-C3-C6-C7 37°; C6-C7-S8-H14 168°	0.27
4	O1-C2-C3-C4 -124°; C2-C3-C4-O5 8°; C2-C3-C6-C7 138°; C6-C7-S8-H14 156°	0.41
5	O1-C2-C3-C4 118°; C2-C3-C4-O5 8°; C2-C3-C6-C7 127°; C6-C7-S8-H14 159°	0.48

**O=CC(C=O)/C=C\S**

conformer	shape	relative energy (kcal/mol)
1	O1-C2-C3-C4 129°; C2-C3-C4-O5 84°; C2-C3-C6-C7 77°; C6-C7-S8-H14 -15°	0.00
2	O1-C2-C3-C4 -123°; C2-C3-C4-O5 4°; C2-C3-C6-C7 151°; C6-C7-S8-H14 -157°	0.16
3	O1-C2-C3-C4 34°; C2-C3-C4-O5 141°; C2-C3-C6-C7 -157°; C6-C7-S8-H14 -21°	0.55
4	O1-C2-C3-C4 -109°; C2-C3-C4-O5 -15°; C2-C3-C6-C7 67°; C6-C7-S8-H14 5°	2.18